Conformers, computed (isolated molecules, atoms numbered as in the SMILES, hydrogens last, from a machine-learned potential, ±0.4 kJ/mol)

ClCOCOCc1ccco1

conformer	shape	energy above the lowest (kJ/mol)
1	Cl1-C2-O3-C4 -73°; C2-O3-C4-O5 -63°; O3-C4-O5-C6 -68°; C4-O5-C6-C7 -68°; O5-C6-C7-C8 109°	0.00
2	Cl1-C2-O3-C4 -73°; C2-O3-C4-O5 -63°; O3-C4-O5-C6 -69°; C4-O5-C6-C7 -71°; O5-C6-C7-C8 -86°	2.94
3	Cl1-C2-O3-C4 -72°; C2-O3-C4-O5 -64°; O3-C4-O5-C6 -69°; C4-O5-C6-C7 -179°; O5-C6-C7-C8 5°	5.85
4	Cl1-C2-O3-C4 76°; C2-O3-C4-O5 -170°; O3-C4-O5-C6 71°; C4-O5-C6-C7 69°; O5-C6-C7-C8 -104°	8.02

FC(F)(F)COCOCC1CCC1

conformer	shape	energy above the lowest (kJ/mol)
1	F1-C2-C5-O6 60°; C2-C5-O6-C7 178°; C5-O6-C7-O8 -64°; O6-C7-O8-C9 -70°; C7-O8-C9-C10 177°	0.00
2	F1-C2-C5-O6 59°; C2-C5-O6-C7 97°; C5-O6-C7-O8 65°; O6-C7-O8-C9 66°; C7-O8-C9-C10 174°	0.97
3	F1-C2-C5-O6 -179°; C2-C5-O6-C7 -178°; C5-O6-C7-O8 65°; O6-C7-O8-C9 70°; C7-O8-C9-C10 -177°	1.59
4	F1-C2-C5-O6 -179°; C2-C5-O6-C7 -176°; C5-O6-C7-O8 64°; O6-C7-O8-C9 73°; C7-O8-C9-C10 -86°	2.93
5	F1-C2-C5-O6 180°; C2-C5-O6-C7 179°; C5-O6-C7-O8 -63°; O6-C7-O8-C9 -70°; C7-O8-C9-C10 -85°	4.79

FC(F)(F)OCOCOC[C@H]1CO1

conformer	shape	energy above the lowest (kJ/mol)
1	F1-C2-O5-C6 -63°; C2-O5-C6-O7 -84°; O5-C6-O7-C8 -71°; C6-O7-C8-O9 -67°; O7-C8-O9-C10 -69°	0.00
2	F1-C2-O5-C6 -62°; C2-O5-C6-O7 -88°; O5-C6-O7-C8 -89°; C6-O7-C8-O9 62°; O7-C8-O9-C10 67°	2.84
3	F1-C2-O5-C6 -58°; C2-O5-C6-O7 -170°; O5-C6-O7-C8 90°; C6-O7-C8-O9 -58°; O7-C8-O9-C10 -69°	6.52
4	F1-C2-O5-C6 63°; C2-O5-C6-O7 87°; O5-C6-O7-C8 68°; C6-O7-C8-O9 161°; O7-C8-O9-C10 -72°	10.26
5	F1-C2-O5-C6 -65°; C2-O5-C6-O7 -91°; O5-C6-O7-C8 164°; C6-O7-C8-O9 -66°; O7-C8-O9-C10 -71°	10.46

FC(F)(F)OCOCOCCl

conformer	shape	energy above the lowest (kJ/mol)
1	F1-C2-O5-C6 -64°; C2-O5-C6-O7 81°; O5-C6-O7-C8 72°; C6-O7-C8-O9 -84°; O7-C8-O9-C10 -68°	0.00
2	F1-C2-O5-C6 -61°; C2-O5-C6-O7 -85°; O5-C6-O7-C8 -70°; C6-O7-C8-O9 -66°; O7-C8-O9-C10 -65°	1.06
3	F1-C2-O5-C6 -61°; C2-O5-C6-O7 170°; O5-C6-O7-C8 -89°; C6-O7-C8-O9 65°; O7-C8-O9-C10 62°	3.23
4	F1-C2-O5-C6 78°; C2-O5-C6-O7 -64°; O5-C6-O7-C8 -69°; C6-O7-C8-O9 -72°; O7-C8-O9-C10 146°	5.44
5	F1-C2-O5-C6 -61°; C2-O5-C6-O7 -85°; O5-C6-O7-C8 -64°; C6-O7-C8-O9 -66°; O7-C8-O9-C10 162°	5.97

FC(F)(F)c1ccc(COCOCCCl)cc1

conformer	shape	energy above the lowest (kJ/mol)
1	F1-C2-C5-C6 -89°; C7-C8-C9-O10 59°; C8-C9-O10-C11 88°; C9-O10-C11-O12 -64°; O10-C11-O12-C13 -69°	0.00
2	F1-C2-C5-C6 -151°; C7-C8-C9-O10 -116°; C8-C9-O10-C11 90°; C9-O10-C11-O12 -63°; O10-C11-O12-C13 -68°	0.23
3	F1-C2-C5-C6 152°; C7-C8-C9-O10 -74°; C8-C9-O10-C11 -173°; C9-O10-C11-O12 66°; O10-C11-O12-C13 65°	0.43
4	F1-C2-C5-C6 30°; C7-C8-C9-O10 -128°; C8-C9-O10-C11 67°; C9-O10-C11-O12 65°; O10-C11-O12-C13 67°	1.49
5	F1-C2-C5-C6 -6°; C7-C8-C9-O10 27°; C8-C9-O10-C11 -172°; C9-O10-C11-O12 -64°; O10-C11-O12-C13 -64°	3.17

FC(F)COCOCCc1ccccc1

conformer	shape	energy above the lowest (kJ/mol)
1	F1-C2-C4-O5 64°; C2-C4-O5-C6 164°; C4-O5-C6-O7 -70°; O5-C6-O7-C8 -73°; C6-O7-C8-C9 153°	0.00
2	F1-C2-C4-O5 68°; C2-C4-O5-C6 177°; C4-O5-C6-O7 62°; O5-C6-O7-C8 66°; C6-O7-C8-C9 -159°	0.77
3	F1-C2-C4-O5 -54°; C2-C4-O5-C6 -77°; C4-O5-C6-O7 71°; O5-C6-O7-C8 69°; C6-O7-C8-C9 -172°	5.06
4	F1-C2-C4-O5 -65°; C2-C4-O5-C6 -167°; C4-O5-C6-O7 70°; O5-C6-O7-C8 85°; C6-O7-C8-C9 -60°	7.42
5	F1-C2-C4-O5 69°; C2-C4-O5-C6 -174°; C4-O5-C6-O7 -63°; O5-C6-O7-C8 -71°; C6-O7-C8-C9 -86°	10.98